# Bonds broken and formed, computed (gas phase, 298.15 K, bond dissociation enthalpies in kJ/mol, machine-learned potential, ±2 kJ/mol)

CC(=O)OCOC(=O)CP(=O)(O)O + C -> CP(=O)(O)O + CC(=O)OCOC(C)=O; broken P-C in CC(=O)OCOC(=O)CP(=O)(O)O 386, C-H in C 438; formed P-C in CP(=O)(O)O 395, C-H in CC(=O)OCOC(C)=O 412; ΔH 824 - 807 = 17 kJ/mol